## Calculated conformers (isolated molecules, atoms numbered as in the SMILES, hydrogens last, machine-learned potential, ±0.4 kJ/mol)

### CCN(C(=O)Nc1sncc1Cl)[C@@H]1C[C@H]2CCC[C@H]2N1

conformer: shape, ΔE (kJ/mol)
1: C1-C2-N3-C4 106°; C2-N3-C4-O5 1°; N3-C4-N6-C7 179°; C4-N6-C7-S8 2°; C2-N3-C13-C14 -103°; hydrogen bond N6-H···N20 1.92 Å, 0.0
2: C1-C2-N3-C4 76°; C2-N3-C4-O5 12°; N3-C4-N6-C7 -178°; C4-N6-C7-S8 -2°; C2-N3-C13-C14 -29°; hydrogen bond N6-H···N20 1.91 Å, 2.8
3: C1-C2-N3-C4 93°; C2-N3-C4-O5 164°; N3-C4-N6-C7 179°; C4-N6-C7-S8 -1°; C2-N3-C13-C14 54°, 10.8
4: C1-C2-N3-C4 -81°; C2-N3-C4-O5 -176°; N3-C4-N6-C7 -179°; C4-N6-C7-S8 0°; C2-N3-C13-C14 69°, 12.6

### CCN(C(=O)O)c1oc(C=O)c2c1CC[C@@H](SC)[C@H]2OC

1: C1-C2-N3-C4 90°; C2-N3-C4-O5 4°; N3-C4-O6-H27 -180°; C2-N3-C7-O8 95°; O8-C9-C10-O11 180°, 0.0
2: C1-C2-N3-C4 79°; C2-N3-C4-O5 -174°; N3-C4-O6-H27 180°; C2-N3-C7-O8 44°; O8-C9-C10-O11 180°, 2.1
3: C1-C2-N3-C4 79°; C2-N3-C4-O5 -173°; N3-C4-O6-H27 180°; C2-N3-C7-O8 44°; O8-C9-C10-O11 -4°, 2.9
4: C1-C2-N3-C4 85°; C2-N3-C4-O5 5°; N3-C4-O6-H27 -180°; C2-N3-C7-O8 87°; O8-C9-C10-O11 -179°, 3.6
5: C1-C2-N3-C4 -94°; C2-N3-C4-O5 -1°; N3-C4-O6-H27 178°; C2-N3-C7-O8 64°; O8-C9-C10-O11 0°, 3.6